## Conformers, calculated (isolated molecules, atoms numbered as in the SMILES, hydrogens last, ±0.1 kcal/mol)

### CC(=O)N[C@H](O)CS(C)(=O)=O

| conformer | shape | relative energy (kcal/mol) |
| --- | --- | --- |
| 1 | C1-C2-N4-C5 -172°; C2-N4-C5-O6 -60°; N4-C5-O6-H17 58°; N4-C5-C7-S8 -60°; C5-C7-S8-C9 -176°; hydrogen bond N4-H···O10 2.11 Å; hydrogen bond O6-H···O3 2.00 Å | 0.00 |
| 2 | C1-C2-N4-C5 166°; C2-N4-C5-O6 60°; N4-C5-O6-H17 -52°; N4-C5-C7-S8 -53°; C5-C7-S8-C9 -160°; hydrogen bond O6-H···O3 2.00 Å | 0.74 |
| 3 | C1-C2-N4-C5 174°; C2-N4-C5-O6 -163°; N4-C5-O6-H17 -177°; N4-C5-C7-S8 -170°; C5-C7-S8-C9 78°; hydrogen bond O6-H···O11 1.99 Å | 0.77 |
| 4 | C1-C2-N4-C5 168°; C2-N4-C5-O6 -168°; N4-C5-O6-H17 -80°; N4-C5-C7-S8 61°; C5-C7-S8-C9 -83°; hydrogen bond O6-H···O10 1.91 Å | 0.84 |
| 5 | C1-C2-N4-C5 170°; C2-N4-C5-O6 54°; N4-C5-O6-H17 -51°; N4-C5-C7-S8 -73°; C5-C7-S8-C9 -80°; hydrogen bond O6-H···O3 1.92 Å | 1.75 |

### CC(=O)N[C@H](O)Cc1ccc(F)cc1

| conformer | shape | relative energy (kcal/mol) |
| --- | --- | --- |
| 1 | C1-C2-N4-C5 174°; C2-N4-C5-O6 -59°; N4-C5-O6-H20 62°; N4-C5-C7-C8 52°; C5-C7-C8-C9 -106°; hydrogen bond O6-H···O3 2.17 Å | 0.00 |
| 2 | C1-C2-N4-C5 -177°; C2-N4-C5-O6 -59°; N4-C5-O6-H20 59°; N4-C5-C7-C8 -57°; C5-C7-C8-C9 109°; hydrogen bond O6-H···O3 2.07 Å | 0.69 |
| 3 | C1-C2-N4-C5 174°; C2-N4-C5-O6 -58°; N4-C5-O6-H20 64°; N4-C5-C7-C8 -171°; C5-C7-C8-C9 100°; hydrogen bond O6-H···O3 2.17 Å | 1.35 |
| 4 | C1-C2-N4-C5 177°; C2-N4-C5-O6 54°; N4-C5-O6-H20 -56°; N4-C5-C7-C8 -57°; C5-C7-C8-C9 -77°; hydrogen bond O6-H···O3 2.05 Å | 1.60 |

### CC(=O)NC[C@H](O)C(C)C

| conformer | shape | relative energy (kcal/mol) |
| --- | --- | --- |
| 1 | C1-C2-N4-C5 175°; C2-N4-C5-C6 71°; N4-C5-C6-O7 -85°; C5-C6-O7-H18 39°; C5-C6-C8-C9 -178°; hydrogen bond O7-H···O3 1.85 Å | 0.00 |
| 2 | C1-C2-N4-C5 175°; C2-N4-C5-C6 70°; N4-C5-C6-O7 -86°; C5-C6-O7-H18 41°; C5-C6-C8-C9 -72°; hydrogen bond O7-H···O3 1.86 Å | 0.31 |
| 3 | C1-C2-N4-C5 174°; C2-N4-C5-C6 -86°; N4-C5-C6-O7 -65°; C5-C6-O7-H18 166°; C5-C6-C8-C9 58° | 1.36 |
| 4 | C1-C2-N4-C5 171°; C2-N4-C5-C6 -83°; N4-C5-C6-O7 -65°; C5-C6-O7-H18 166°; C5-C6-C8-C9 58° | 1.40 |
| 5 | C1-C2-N4-C5 -179°; C2-N4-C5-C6 -81°; N4-C5-C6-O7 43°; C5-C6-O7-H18 31°; C5-C6-C8-C9 58°; hydrogen bond O7-H···O3 1.97 Å | 1.41 |

### CC(=O)NC[C@H](O)Cl

| conformer | shape | relative energy (kcal/mol) |
| --- | --- | --- |
| 1 | C1-C2-N4-C5 179°; C2-N4-C5-C6 -66°; N4-C5-C6-O7 77°; C5-C6-O7-H16 -32°; hydrogen bond O7-H···O3 1.77 Å | 0.00 |
| 2 | C1-C2-N4-C5 -173°; C2-N4-C5-C6 74°; N4-C5-C6-O7 -180°; C5-C6-O7-H16 173° | 2.72 |
| 3 | C1-C2-N4-C5 -172°; C2-N4-C5-C6 -126°; N4-C5-C6-O7 58°; C5-C6-O7-H16 -43° | 2.75 |
| 4 | C1-C2-N4-C5 174°; C2-N4-C5-C6 -79°; N4-C5-C6-O7 -62°; C5-C6-O7-H16 174° | 2.90 |
| 5 | C1-C2-N4-C5 -171°; C2-N4-C5-C6 115°; N4-C5-C6-O7 58°; C5-C6-O7-H16 -177° | 3.87 |